**Reaction thermochemistry (calculated, isolated molecules, 298.15 K, ±2 kJ/mol)**

reaction	type	reaction enthalpy (kJ/mol)	Gibbs energy of reaction (kJ/mol)
O=C1CCC1Cl ⇌ O=C1C=CC1 + Cl (hydrogen chloride)	loss of hydrogen chloride	63	20
O=C1CCC1Cl + O (water) ⇌ O=C1CCC1O + Cl (hydrogen chloride)	exchange of chlorine for hydroxyl	15	17
O=C1CCC1F + CO (methanol) ⇌ COC1(O)CCC1F	addition of methanol to the carbonyl group	-47	7
O=C1CCC1F + [H][H] (hydrogen) ⇌ OC1CCC1F	hydrogenation of the C=O bond	-79	-42
O=C1CCC1O + O (water) ⇌ OC1CCC1(O)O	hydration of the carbonyl group	-35	16
O=C1CCC1O + CO (methanol) ⇌ COC1(O)CCC1O	addition of methanol to the carbonyl group	-52	4